# Calculated bond dissociation enthalpy by substituent (gas phase, 298.15 K, machine-learned potential, ±2 kJ/mol)

{"substituent": "cyclopropyl", "molecule": "CC(CC1CC1)OC(=O)CC(F)(F)F", "product": "CC(CC1CC1)OC(=O)[CH]C(F)(F)F + [H]", "bond_dissociation_enthalpy_kj_per_mol": 418.8}
{"substituent": "phenoxy", "molecule": "CC(COc1ccccc1)OC(=O)CC(F)(F)F", "product": "CC(COc1ccccc1)OC(=O)[CH]C(F)(F)F + [H]", "bond_dissociation_enthalpy_kj_per_mol": 421.8}
{"substituent": "chloromethyl", "molecule": "CC(CCCl)OC(=O)CC(F)(F)F", "product": "CC(CCCl)OC(=O)[CH]C(F)(F)F + [H]", "bond_dissociation_enthalpy_kj_per_mol": 420.3}
{"substituent": "H", "molecule": "CC(C)OC(=O)CC(F)(F)F", "product": "CC(C)OC(=O)[CH]C(F)(F)F + [H]", "bond_dissociation_enthalpy_kj_per_mol": 418.3}
{"substituent": "bromo", "molecule": "CC(CBr)OC(=O)CC(F)(F)F", "product": "CC(CBr)OC(=O)[CH]C(F)(F)F + [H]", "bond_dissociation_enthalpy_kj_per_mol": 419.5}
{"substituent": "allyl", "molecule": "C=CCCC(C)OC(=O)CC(F)(F)F", "product": "C=CCCC(C)OC(=O)[CH]C(F)(F)F + [H]", "bond_dissociation_enthalpy_kj_per_mol": 425.7}
{"substituent": "dimethylphosphino", "molecule": "CC(CP(C)C)OC(=O)CC(F)(F)F", "product": "CC(CP(C)C)OC(=O)[CH]C(F)(F)F + [H]", "bond_dissociation_enthalpy_kj_per_mol": 418.6}
{"substituent": "acetoxy", "molecule": "CC(=O)OCC(C)OC(=O)CC(F)(F)F", "product": "CC(=O)OCC(C)OC(=O)[CH]C(F)(F)F + [H]", "bond_dissociation_enthalpy_kj_per_mol": 419.5}
{"substituent": "phenyl", "molecule": "CC(Cc1ccccc1)OC(=O)CC(F)(F)F", "product": "CC(Cc1ccccc1)OC(=O)[CH]C(F)(F)F + [H]", "bond_dissociation_enthalpy_kj_per_mol": 418.3}